Calculated positions (Å) and forces (eV/Å, ±0.009), a distorted molecule. Atoms in the order of the SMILES, hydrogens last

# C=CC/C(C)=C\O

Energy above the relaxed shape: 4.721 eV

Positions:
C1 -0.241 0.375 -2.546
C2 -0.570 0.069 -1.289
C3 0.016 -0.811 -0.277
C4 0.304 -0.069 0.995
C5 -0.489 -0.946 2.074
C6 0.864 1.110 1.099
O7 1.192 1.723 0.213
H8 -0.738 0.921 -3.364
H9 0.777 0.018 -2.874
H10 -1.614 0.173 -1.251
H11 -0.438 -1.779 -0.359
H12 0.955 -1.178 -0.757
H13 0.309 -1.796 2.414
H14 -1.506 -1.065 2.092
H15 -0.066 -0.265 3.038
H16 0.770 1.617 2.039
H17 0.979 1.358 -0.710

Forces:
C1 3.482 -0.598 -1.062
C2 -2.375 -0.286 -2.343
C3 3.798 0.747 -2.524
C4 -4.472 -6.202 1.311
C5 9.328 3.152 4.191
C6 -6.379 -8.649 13.165
O7 6.460 10.526 -16.337
H8 -0.399 -0.319 1.115
H9 -0.747 0.570 0.180
H10 -1.593 0.896 1.335
H11 -1.221 -0.179 1.311
H12 0.364 0.535 0.256
H13 -2.760 0.942 -1.369
H14 -2.183 -0.502 -0.324
H15 -2.081 -1.437 -1.521
H16 0.449 0.162 0.808
H17 0.327 0.643 1.810